## Calculated isomers of C10H16NOP (isolated molecules, 298.15 K, from a machine-learned potential, ±0.2 kcal/mol)

{"isomer": "C=C[C@@H](OC/C=C\\CC#N)P(C)C", "relative_enthalpy_kcal_per_mol": 1.5}
{"isomer": "C=C[C@@H](OC/C=C/CC#N)P(C)C", "relative_enthalpy_kcal_per_mol": 0.0}